Calculated vibrations (isolated molecules, harmonic)

CC(=O)Cc1cc(S(C)(=O)=O)on1, C7H9NO4S:

Frequencies (harmonic, cm-1): 27, 36, 54, 74, 112, 118, 149, 208, 235, 273, 302, 337, 359, 365, 430, 462, 504, 552, 583, 655, 666, 774, 784, 828, 853, 855, 939, 968, 980, 985, 999, 1013, 1057, 1109, 1190, 1194, 1216, 1265, 1353, 1356, 1401, 1401, 1447, 1458, 1459, 1464, 1474, 1487, 1506, 1621, 1784, 3040, 3046, 3061, 3102, 3116, 3168, 3168, 3179, 3300
Zero-point energy: 101.4 kcal/mol
Entropy at 298.15 K (vibrations below 60 cm^-1 counted as 60): 487.3 J/(mol K)
Rotational constants (GHz): 1.827, 0.341, 0.316

CC(=O)Cc1cc(S)on1, C6H7NO2S:

Frequencies (harmonic, cm-1): 24, 36, 41, 76, 136, 173, 213, 332, 365, 398, 441, 520, 565, 643, 677, 755, 795, 822, 890, 916, 943, 985, 1002, 1039, 1050, 1114, 1164, 1246, 1274, 1309, 1399, 1459, 1470, 1479, 1485, 1494, 1605, 1779, 2715, 3043, 3073, 3114, 3139, 3168, 3281
Zero-point energy: 76.7 kcal/mol
Entropy at 298.15 K (vibrations below 60 cm^-1 counted as 60): 434.3 J/(mol K)
Rotational constants (GHz): 2.617, 0.575, 0.528

CC(=O)Cc1ccon1, C6H7NO2:

Frequencies (harmonic, cm-1): 38, 42, 101, 141, 282, 314, 390, 502, 556, 609, 665, 750, 793, 822, 890, 892, 914, 942, 995, 1034, 1050, 1077, 1150, 1169, 1252, 1298, 1319, 1399, 1460, 1469, 1479, 1485, 1490, 1609, 1779, 3043, 3074, 3113, 3140, 3168, 3269, 3289
Zero-point energy: 77.6 kcal/mol
Entropy at 298.15 K (vibrations below 60 cm^-1 counted as 60): 385.1 J/(mol K)
Rotational constants (GHz): 3.666, 1.056, 0.953